## Calculated enthalpies of homolysis of C1=CC(C2CCC2)CC1 (isolated molecules, 298.15 K, ±2 kJ/mol)

bond: radicals formed | enthalpy of homolysis (kJ/mol)
C-C: [CH]1C=CCC1 + [CH]1CCC1 | 313.2
C-H: C1=C[C](C2CCC2)CC1 + hydrogen atom, [H] | 345.4
C-H: [CH]1C=CC(C2CCC2)C1 + hydrogen atom, [H] | 352.8
C-H: [CH]1CC=CC1C1CCC1 + hydrogen atom, [H] | 405.9
C-H: C1=CC([C]2CCC2)CC1 + hydrogen atom, [H] | 412.1
C-H: [CH]1CC(C2C=CCC2)C1 + hydrogen atom, [H] | 418.5
C-H: [CH]1CCC1C1C=CCC1 + hydrogen atom, [H] | 419.7
C-H: [C]1=CC(C2CCC2)CC1 + hydrogen atom, [H] | 474.7
C-H: [C]1=CCCC1C1CCC1 + hydrogen atom, [H] | 475.7